# Isomers (calculated, isolated molecules, 298.15 K)

## C5H4O3 (±0.008 eV)

isomer,ΔH relative to the lowest isomer listed (eV)
O=C=C/C=C\C(=O)O,0.000
O=C=C/C=C/C(=O)O,0.047

## C9H8F3NO3 (±0.03 eV)

isomer,ΔH relative to the lowest isomer listed (eV)
NC(=O)c1coc(/C=C/COC(F)(F)F)c1,0.000
C=CCOC(=O)c1cc(OC(F)(F)F)c[nH]1,0.171
C[C@@H](c1cccc(OC(F)(F)F)c1)[N+](=O)[O-],2.032
O=[N+]([O-])COCc1ccc(C(F)(F)F)cc1,2.537
C[C@@H](O[N+](=O)[O-])c1ccc(C(F)(F)F)cc1,3.096

## C17H30N2Si (±0.013 eV)

isomer,ΔH relative to the lowest isomer listed (eV)
C[Si](C)(C)[C@@]12CCCC[C@@H]1C[C@@H](Cn1cccn1)CC2,0.000
C[Si](C)(C)[C@@]12CCCC[C@H]1C[C@@H](Cn1cccn1)CC2,0.032
C[Si](C)(C)[C@@]12CCCC[C@H]1C[C@H](Cn1cccn1)CC2,0.120
C[Si](C)(C)[C@@]12CCCC[C@@H]1C[C@H](Cn1cccn1)CC2,0.191

## C7H13NO2 (±0.009 eV)

isomer,ΔH relative to the lowest isomer listed (eV)
CC(C)C/C(=N\O)[C@@H]1CO1,0.000
CC(C)C/C(=N/O)[C@@H]1CO1,0.013

## C8H15OP (±0.009 eV)

isomer,ΔH relative to the lowest isomer listed (eV)
CP(C)C/C(O)=C/C1CC1,0.000
CP(C)C/C(O)=C\C1CC1,0.080

## C12H13ClO (±0.01 eV)

isomer,ΔH relative to the lowest isomer listed (eV)
O=C(/C=C/CCc1ccccc1)CCl,0.000
O=C(/C=C\CCc1ccccc1)CCl,0.046

## C12H15NO (±0.01 eV)

isomer,ΔH relative to the lowest isomer listed (eV)
COC/C=C/C=C/c1ccc(N)cc1,0.000
COC/C=C\C=C\c1ccc(N)cc1,0.062
COC/C=C/C=C\c1ccc(N)cc1,0.110
COC/C=C\C=C/c1ccc(N)cc1,0.172

## C11H18O (±0.01 eV)

isomer,ΔH relative to the lowest isomer listed (eV)
C=CCC(=O)/C=C/CC(C)(C)C,0.000
C=CCC(=O)/C=C\CC(C)(C)C,0.099